**Geometry (computed, isolated molecules, Å, at the energy minimum)**

22
C7H13NO
H -0.9495 2.7375 2.0807
H 1.0246 0.6313 -1.5000
C 0.6016 -2.0807 -4.0208
H -0.4132 -2.2313 -4.3856
H -0.8911 -0.2763 1.6161
N -0.1569 -1.7672 -1.9006
H -1.9611 1.5556 2.9121
H 0.8927 1.9461 0.4685
H 1.1356 1.5278 3.0098
O 0.6085 -1.1940 -2.9133
H 1.3365 -0.2006 2.7178
C -0.3798 0.6814 1.7156
H -2.1519 1.8186 1.1737
C -0.2000 -1.0262 -0.8508
H 0.0715 0.3725 3.8124
C 0.6008 0.5850 2.8837
C 0.4455 0.2621 -0.6672
H -0.7919 -1.4602 -0.0572
C 0.3624 0.9975 0.4533
H 1.2052 -1.6004 -4.7854
C -1.4273 1.7611 1.9844
H 1.0379 -3.0400 -3.7474
SMILES: CO/N=C\C=C/C(C)C